Computed positions (pm), displacements from the relaxed shape (pm), forces (nN, ±0.014) and work on the way back, half of force times distance (zJ), a distorted molecule. Atoms in the order of the SMILES, hydrogens last

## N#C[C@](N)(Br)CCN

16
positions, displacements, forces, work
N 84.6 -296.2 49.4 -3.7 -13.4 7.4 -2.975 13.648 -10.285 124
C 62.2 -190.4 -26.9 -5.5 -3.1 -7.1 4.537 -18.031 14.750 37
C 38.3 -67.0 -80.8 1.2 -0.6 16.3 -0.686 3.112 -9.419 78
N -24.1 -100.1 -204.3 6.3 2.0 11.6 0.442 -3.221 -9.608 58
Br 216.0 16.7 -137.6 -2.8 0.8 -3.5 0.573 0.174 1.093 3
C -48.1 32.7 -19.8 -3.8 -1.0 -3.5 1.411 0.554 5.895 13
C 15.6 66.0 115.4 -1.0 -10.8 -0.7 -0.728 7.303 -0.977 39
N -96.8 159.8 184.9 -16.3 -0.4 -1.6 17.095 8.120 -7.000 135
H 34.2 -174.6 -274.2 12.6 -6.4 -2.4 -2.868 3.942 4.750 36
H -47.2 -23.4 -278.0 4.8 -3.0 -6.6 1.071 -1.852 3.927 8
H -60.6 122.5 -77.2 1.5 1.1 1.4 0.072 0.188 -0.650 0
H -142.8 -8.1 10.9 -2.0 6.1 9.0 -0.874 -0.795 -1.039 6
H 47.8 -21.0 173.3 -0.3 -9.4 0.7 -0.333 0.335 -0.035 2
H 106.7 142.0 93.9 1.1 5.3 -3.5 -3.061 -3.196 1.312 12
H -155.0 104.1 215.8 1.4 0.5 -6.2 -11.836 -10.907 6.815 32
H -33.9 190.6 259.3 3.4 -13.5 -7.2 -1.843 0.628 0.471 9

Sum of the work: 592 zJ. Energy above the relaxed shape: 633 zJ